Heats of reaction (computed, isolated molecules, 298.15 K, ±0.4 to 1 kcal/mol)

reaction: reaction enthalpy (kcal/mol) | ΔG (kcal/mol)
N#Cc1ccc(-c2cc[nH]n2)cc1 + chlorine (ClCl) = N#Cc1ccc(-c2cc[nH]n2)cc1Cl + hydrogen chloride (Cl): -27.5 | -26.9
N#Cc1ccc(-c2cc[nH]n2)cc1 + chlorine (ClCl) = N#Cc1ccc(-c2cc[nH]n2)c(Cl)c1 + hydrogen chloride (Cl): -26.2 | -25.5
N#Cc1ccc(-c2cc[nH]n2)cc1 + methane (C) = hydrogen cyanide (C#N) + Cc1ccc(-c2cc[nH]n2)cc1: 9.7 | 8.6
N#Cc1ccc(-c2cc[nH]n2)cc1 + nitric acid (O[N+](=O)[O-]) = N#Cc1ccc(-c2n[nH]cc2[N+](=O)[O-])cc1 + water (O): -23.8 | -22.1
N#Cc1ccc(-c2cc[nH]n2)cc1 + water (O) = NC(=O)c1ccc(-c2cc[nH]n2)cc1: -17.2 | -5.9
N#Cc1ccc(-c2cc[nH]n2)cc1 + nitric acid (O[N+](=O)[O-]) = N#Cc1ccc(-c2cc([N+](=O)[O-])[nH]n2)cc1 + water (O): -25.2 | -23.6
PC=CBr + hydrogen bromide (Br) = PCC(Br)Br: -14.6 | -3.8
PC=CBr + hydrogen chloride (Cl) = PC=CCl + hydrogen bromide (Br): 1.2 | 1.1
PC=CBr + 1,3-butadiene (C=CC=C) = PC1CC=CCC1Br: -41.5 | -26.4
PC=CBr + water (O) = OC(P)CBr: -9.5 | 1.9
PC=CBr + hydrogen bromide (Br) = PC(Br)CBr: -16.1 | -5.2
PC=CBr + water (O) = OC(Br)CP: -14.0 | -2.8
PC=CBr + bromine (BrBr) = PC(Br)C(Br)Br: -22.0 | -10.5
PC=CBr + hydrogen chloride (Cl) = PC(Cl)CBr: -13.6 | -2.8
CC(C)(O)CF = C=C(C)CF + water (O): 14.9 | 3.1
CC(C)(O)CF = CC(C)=CF + water (O): 12.2 | 0.5
CC(C)(O)CF + chlorine (ClCl) = CC(C)(O)C(F)Cl + hydrogen chloride (Cl): -30.9 | -30.2
CC(C)(O)CF + chlorine (ClCl) = CC(O)(CF)CCl + hydrogen chloride (Cl): -27.4 | -26.9
CC(C)(O)CF + methane (C) = tert-butanol (CC(C)(C)O) + fluoromethane (CF): 6.4 | 5.1
CC(C)(O)CF + methane (C) = ethane (CC) + CC(O)CF: 6.8 | 5.6
Clc1ccc(CN=Cc2ccco2)cc1 + chlorine (ClCl) = Clc1ccc(C(Cl)N=Cc2ccco2)cc1 + hydrogen chloride (Cl): -30.1 | -29.5
Clc1ccc(CN=Cc2ccco2)cc1 + chlorine (ClCl) = Clc1ccc(CN=Cc2ccco2)c(Cl)c1 + hydrogen chloride (Cl): -29.7 | -29.0
Clc1ccc(CN=Cc2ccco2)cc1 + methane (C) = CN=Cc1ccco1 + Cc1ccc(Cl)cc1: 3.2 | -0.3
Clc1ccc(CN=Cc2ccco2)cc1 + methane (C) = C=NCc1ccc(Cl)cc1 + 2-methylfuran (Cc1ccco1): 8.5 | 5.6
Clc1ccc(CN=Cc2ccco2)cc1 + nitric acid (O[N+](=O)[O-]) = O=[N+]([O-])c1cc(Cl)ccc1CN=Cc1ccco1 + water (O): -27.7 | -25.8
Clc1ccc(CN=Cc2ccco2)cc1 + hydrogen ([H][H]) = Clc1ccc(CNCc2ccco2)cc1: -19.4 | -10.8
Clc1ccc(CN=Cc2ccco2)cc1 + chlorine (ClCl) = Clc1ccc(CN=Cc2ccco2)cc1Cl + hydrogen chloride (Cl): -27.5 | -26.7
Clc1ccc(CN=Cc2ccco2)cc1 + nitric acid (O[N+](=O)[O-]) = O=[N+]([O-])c1ccoc1C=NCc1ccc(Cl)cc1 + water (O): -25.5 | -23.7
NC(=O)CCCCC(F)(F)F + methane (C) = CC(F)(F)F + CCCCC(N)=O: 2.4 | 0.5
NC(=O)CCCCC(F)(F)F + chlorine (ClCl) = NC(=O)C(Cl)CCCC(F)(F)F + hydrogen chloride (Cl): -29.3 | -28.2
NC(=O)CCCCC(F)(F)F + chlorine (ClCl) = NC(=O)CCC(Cl)CC(F)(F)F + hydrogen chloride (Cl): -29.1 | -28.0
NC(=O)CCCCC(F)(F)F + water (O) = ammonia (N) + O=C(O)CCCCC(F)(F)F: 0.7 | 1.1
NC(=O)CCCCC(F)(F)F + methane (C) = CCC(N)=O + CCCC(F)(F)F: 3.0 | -0.1
CCOC1NC(C)OCCC1C + chlorine (ClCl) = CCOC1NC(C)OCC(Cl)C1C + hydrogen chloride (Cl): -28.9 | -28.3
CCOC1NC(C)OCCC1C + chlorine (ClCl) = CCOC1NC(C)(Cl)OCCC1C + hydrogen chloride (Cl): -33.2 | -32.1
CCOC1NC(C)OCCC1C + methane (C) = ethane (CC) + COC1NC(C)OCCC1C: 8.5 | 7.7